**Electron affinities of radicals, calculated (gas phase, 298.15 K, ±0.03 eV)**

radical: anion; electron affinity (eV)
CC[CH]C(=O)c1cccc(C2CC2)c1: CC[CH-]C(=O)c1cccc(C2CC2)c1; 1.973